Reaction enthalpies from bond strengths (computed, gas phase, 298.15 K, bond dissociation enthalpies in kcal/mol, ±0.5 kcal/mol):

NCC(CC(=O)O)c1ccccc1 + O (water) -> O=C(O)CC(O)c1ccccc1 + CN (methylamine): ΔH 11.1 kcal/mol
  broken: C-C in NCC(CC(=O)O)c1ccccc1 71.6, O-H in O (water) 118.6
  formed: C-O in O=C(O)CC(O)c1ccccc1 86.4, C-H in CN (methylamine) 92.7

Cc1cocc1Br + CCl (chloromethane) -> CCc1cocc1Br + Cl (hydrogen chloride): ΔH -7.1 kcal/mol
  broken: C-H in Cc1cocc1Br 91.2, C-Cl in CCl (chloromethane) 83.6
  formed: C-C in CCc1cocc1Br 78.9, H-Cl in Cl (hydrogen chloride) 103.0

CN1CCC(C(=O)O)CC1 + BrBr (bromine) -> CBr (bromomethane) + O=C(O)C1CCN(Br)CC1: ΔH 7.9 kcal/mol
  broken: C-N in CN1CCC(C(=O)O)CC1 81.2, Br-Br in BrBr (bromine) 46.0
  formed: C-Br in CBr (bromomethane) 70.2, N-Br in O=C(O)C1CCN(Br)CC1 49.1